Bond dissociation enthalpies (computed, gas phase, 298.15 K, ±0.018 eV)

CSSCP(C)C:

bond	radicals formed	bond dissociation enthalpy (eV)
C-S	CS[S] + [CH2]P(C)C	2.359
C-S	[CH3] (methyl radical) + CP(C)CS[S]	2.537
S-S	C[S] + CP(C)C[S]	2.765
C-P	[CH2]SSC + C[P]C	2.949
C-P	C[P]CSSC + [CH3] (methyl radical)	3.243
C-H	CSS[CH]P(C)C + [H] (hydrogen atom)	3.924
C-H	[CH2]SSCP(C)C + [H] (hydrogen atom)	4.148
C-H	[CH2]P(C)CSSC + [H] (hydrogen atom)	4.222

CSSCS:

bond	radicals formed	bond dissociation enthalpy (eV)
C-S	CS[S] + [CH2]S	2.262
C-S	[CH3] (methyl radical) + [S]SCS	2.553
S-S	C[S] + [S]CS	2.808
C-S	[CH2]SSC + [SH] (sulfanyl radical)	2.971
S-H	CSSC[S] + [H] (hydrogen atom)	3.753
C-H	CSS[CH]S + [H] (hydrogen atom)	3.841
C-H	[CH2]SSCS + [H] (hydrogen atom)	4.141